Calculated positions (Å) and forces (eV/Å, ±0.009), distorted molecules. Atoms in the order of the SMILES, hydrogens last

**Nc1ccc(CC(=O)NO)cc1**

Energy above the relaxed shape: 5.36 eV

Positions:
N1 -1.03 -1.28 3.43
C2 -0.57 -1.07 2.15
C3 0.72 -0.39 2.07
C4 1.22 -0.03 0.62
C5 0.57 -0.51 -0.33
C6 0.97 -0.01 -1.81
C7 0.46 1.21 -2.31
O8 0.70 1.80 -3.46
N9 -0.26 2.03 -1.48
O10 -0.68 3.24 -2.03
C11 -0.74 -1.13 -0.34
C12 -1.01 -1.33 0.94
H13 -1.70 -2.20 3.45
H14 -0.25 -1.30 4.17
H15 1.35 -0.01 2.79
H16 2.08 0.50 0.52
H17 2.15 0.03 -1.91
H18 0.89 -0.75 -2.47
H19 -0.58 1.80 -0.68
H20 -0.36 3.21 -3.01
H21 -1.31 -1.46 -1.24
H22 -2.22 -1.88 1.12

Forces:
N1 -2.06 -3.58 1.74
C2 7.81 3.68 2.58
C3 -1.15 0.06 -5.43
C4 0.09 -0.54 10.91
C5 -4.77 -0.72 -11.65
C6 4.34 -0.34 3.75
C7 -1.01 6.13 -2.90
O8 -0.31 -2.82 2.79
N9 3.37 0.76 -7.68
O10 0.03 -0.03 -0.66
C11 3.34 0.74 -0.08
C12 -10.57 -4.88 -0.22
H13 2.17 2.90 0.29
H14 -1.91 -0.19 -1.88
H15 0.72 0.41 1.97
H16 2.33 1.44 -0.20
H17 -2.00 0.53 0.62
H18 -1.28 -3.10 -2.79
H19 -2.77 -1.40 6.29
H20 -0.14 -0.79 2.04
H21 0.67 0.44 1.12
H22 3.11 1.27 -0.62

**CO[SiH2]OCBr**

Energy above the relaxed shape: 0.86 eV

Positions:
C1 -2.03 -0.56 -0.02
O2 -1.29 -0.28 -0.99
Si3 0.42 -0.34 -1.16
O4 1.20 0.94 -0.46
C5 1.72 0.96 0.80
Br6 0.34 1.17 2.19
H7 -2.96 -0.96 -0.42
H8 -1.57 -1.31 0.62
H9 -2.23 0.33 0.56
H10 0.80 -0.30 -2.57
H11 0.88 -1.54 -0.43
H12 2.22 0.03 1.07
H13 2.37 1.82 0.93

Forces:
C1 -4.19 -1.68 5.70
O2 8.26 2.10 -7.83
Si3 -2.35 0.05 0.86
O4 -0.15 -0.08 -0.29
C5 -0.03 -0.01 0.20
Br6 0.04 -0.01 -0.07
H7 -0.51 -0.18 0.42
H8 -0.31 -0.24 0.55
H9 -0.41 -0.01 0.56
H10 -0.30 0.05 0.01
H11 -0.03 0.01 -0.08
H12 0.00 0.01 -0.02
H13 0.01 -0.01 -0.02